(BeO)6 clusters by shape (from a machine-learned potential, ±0.017 eV), computed

shape: flat sheet, six-sided drum, flat ring
neighbours per atom: 2.3, 3.0, 2.0
length × width × height (Å): 6.9 × 2.9 × 0.0, 3.2 × 2.8 × 1.8, 5.7 × 5.2 × 0.0
energy above the lowest (eV): 0.97, 0.00, 0.47

Lowest (Å):
Be 1.440 0.001 0.130
O 0.809 1.393 -0.072
Be -0.711 1.245 0.137
O -1.602 0.004 -0.072
Be -0.713 -1.239 0.129
O 0.807 -1.389 -0.080
O 1.614 -0.004 1.750
Be 0.726 1.240 1.548
O -0.794 1.389 1.758
Be -1.427 -0.001 1.548
O -0.797 -1.394 1.749
Be 0.723 -1.245 1.541

(CsI)3 clusters by shape (±1.7 kJ/mol)

| shape | neighbours per atom | length × width × height (Å) | energy above the lowest (kJ/mol) |
| --- | --- | --- | --- |
| chain | 1.7 | 17.6 × 0.0 × 0.0 | 138 |
| flat sheet | 2.3 | 7.3 × 3.8 × 0.0 | 8 |
| irregular | 2.7 | 5.6 × 3.8 × 3.7 | 0 |
| flat ring | 2.0 | 7.0 × 6.2 × 0.0 | 19 |

Lowest (Å):
atom,x,y,z
I,0.424,0.325,2.095
Cs,-2.542,0.030,0.226
I,4.810,1.051,-0.851
I,-0.258,0.458,-2.417
Cs,1.794,2.811,-0.348
Cs,2.362,-1.472,-0.560

(NaCl)20 clusters by shape (machine-learned potential, ±0.017 eV)

| shape | neighbours per atom | length × width × height (Å) | energy above the lowest of the shapes tried (eV) |
| --- | --- | --- | --- |
| hollow cage | 3.0 | 11.9 × 10.8 × 6.6 | 3.12 |
| stack of 4 rings of 10 atoms | 3.5 | 8.9 × 8.4 × 8.2 | 2.06 |
| stack of 5 rings of 8 atoms | 3.6 | 10.8 × 6.7 × 6.7 | 1.47 |
| block of 2 × 4 × 5 atoms | 4.1 | 11.0 × 8.3 × 3.0 | 0.00 |

Lowest (Å):
atom,x,y,z
Na,0.210,0.177,0.204
Cl,-0.094,-0.048,2.802
Na,0.113,0.067,5.467
Cl,-0.103,-0.040,8.131
Na,0.191,0.194,10.729
Cl,-0.089,2.775,-0.017
Na,0.017,2.713,2.745
Cl,-0.110,2.746,5.462
Na,0.003,2.721,8.179
Cl,-0.115,2.794,10.941
Na,0.086,5.461,0.087
Cl,-0.083,5.426,2.774
Na,0.035,5.486,5.457
Cl,-0.096,5.437,8.140
Na,0.061,5.482,10.829
Cl,-0.047,8.121,0.091
Na,0.076,8.127,2.757
Cl,-0.081,8.245,5.452
Na,0.066,8.137,8.149
Cl,-0.069,8.142,10.814
Cl,2.788,0.052,0.108
Na,2.658,0.057,2.774
Cl,2.810,-0.053,5.472
Na,2.649,0.067,8.170
Cl,2.767,0.073,10.836
Na,2.656,2.711,0.095
Cl,2.813,2.755,2.784
Na,2.692,2.705,5.468
Cl,2.799,2.766,8.153
Na,2.630,2.731,10.840
Cl,2.830,5.396,-0.018
Na,2.711,5.468,2.744
Cl,2.835,5.444,5.463
Na,2.699,5.479,8.181
Cl,2.806,5.417,10.943
Na,2.531,7.996,0.195
Cl,2.827,8.228,2.792
Na,2.617,8.123,5.457
Cl,2.819,8.238,8.124
Na,2.509,8.016,10.722